## Enthalpies of isomers of C5H8N2O2S (calculated, isolated molecules, 298.15 K, machine-learned potential, ±0.8 kJ/mol)

{"isomer": "NC[C@@H]1C(=O)NC(=O)[C@H]1S", "enthalpy_above_the_lowest_of_these_kj_per_mol": 0}
{"isomer": "NC[C@@H]1C(=O)NC(=O)[C@@H]1S", "enthalpy_above_the_lowest_of_these_kj_per_mol": 7}